# Isomers (computed, gas phase, 298.15 K)

## C10H14N2O2 (±0.6 kcal/mol)

{"isomer": "N=C(Cc1ccc(N)cc1)OCCO", "delta_h_relative_to_the_lowest_isomer_listed_kcal_per_mol": 26.0}
{"isomer": "NC[C@H](N)C(=O)OCc1ccccc1", "delta_h_relative_to_the_lowest_isomer_listed_kcal_per_mol": 19.8}
{"isomer": "CC1(Cc2ncccn2)COCOC1", "delta_h_relative_to_the_lowest_isomer_listed_kcal_per_mol": 37.3}
{"isomer": "COC(=O)c1c(N)cccc1N(C)C", "delta_h_relative_to_the_lowest_isomer_listed_kcal_per_mol": 26.2}
{"isomer": "N=C(COc1ccccc1)OCCN", "delta_h_relative_to_the_lowest_isomer_listed_kcal_per_mol": 41.4}
{"isomer": "CC(C)N(C(=O)O)c1ccc(N)cc1", "delta_h_relative_to_the_lowest_isomer_listed_kcal_per_mol": 0.0}
{"isomer": "CCC[C@H](N)c1ccc([N+](=O)[O-])cc1", "delta_h_relative_to_the_lowest_isomer_listed_kcal_per_mol": 80.1}
{"isomer": "COC(=O)c1ccnc(C(C)(C)C)n1", "delta_h_relative_to_the_lowest_isomer_listed_kcal_per_mol": 16.6}
{"isomer": "C#CC[C@H](NC(C)=O)C(=O)NCC=C", "delta_h_relative_to_the_lowest_isomer_listed_kcal_per_mol": 54.4}
{"isomer": "NCCOC(=O)[C@H](N)c1ccccc1", "delta_h_relative_to_the_lowest_isomer_listed_kcal_per_mol": 20.4}
{"isomer": "CC(=O)OCNc1cccc(CN)c1", "delta_h_relative_to_the_lowest_isomer_listed_kcal_per_mol": 15.7}
{"isomer": "N[C@H](CO)C(=O)NCc1ccccc1", "delta_h_relative_to_the_lowest_isomer_listed_kcal_per_mol": 13.4}

## C9H14O2 (±0.5 kcal/mol)

{"isomer": "C=C[C@H](O)C(=O)CC1CCC1", "delta_h_relative_to_the_lowest_isomer_listed_kcal_per_mol": 0.0}
{"isomer": "C=CCCC(=O)[C@H](O)C1CC1", "delta_h_relative_to_the_lowest_isomer_listed_kcal_per_mol": 0.9}

## C6H15BClN3O3 (±0.2 kcal/mol)

{"isomer": "NC[C@]1(Cl)C[C@@H](NO)[C@@H](B(O)O)CN1", "delta_h_relative_to_the_lowest_isomer_listed_kcal_per_mol": 5.6}
{"isomer": "NC[C@]1(Cl)C[C@H](NO)[C@@H](B(O)O)CN1", "delta_h_relative_to_the_lowest_isomer_listed_kcal_per_mol": 0.0}
{"isomer": "NC[C@]1(Cl)C[C@H](NO)[C@H](B(O)O)CN1", "delta_h_relative_to_the_lowest_isomer_listed_kcal_per_mol": 1.4}
{"isomer": "NC[C@]1(Cl)C[C@@H](NO)[C@H](B(O)O)CN1", "delta_h_relative_to_the_lowest_isomer_listed_kcal_per_mol": 2.4}

## C17H19NOS3 (±0.3 kcal/mol)

{"isomer": "O/N=C/[C@H]1SCCC[C@@H](Sc2cccc3ccccc23)[C@H]1S", "delta_h_relative_to_the_lowest_isomer_listed_kcal_per_mol": 4.8}
{"isomer": "O/N=C/[C@H]1SCCC[C@H](Sc2cccc3ccccc23)[C@H]1S", "delta_h_relative_to_the_lowest_isomer_listed_kcal_per_mol": 4.0}
{"isomer": "O/N=C/[C@H]1SCCC[C@@H](Sc2cccc3ccccc23)[C@@H]1S", "delta_h_relative_to_the_lowest_isomer_listed_kcal_per_mol": 6.5}
{"isomer": "O/N=C/[C@H]1SCCC[C@H](Sc2cccc3ccccc23)[C@@H]1S", "delta_h_relative_to_the_lowest_isomer_listed_kcal_per_mol": 0.0}

## C8H13N5O3S (±0.3 kcal/mol)

{"isomer": "CO[C@H]1C[C@]2(NS(=O)(=O)c3nnn[nH]3)CC[C@H]12", "delta_h_relative_to_the_lowest_isomer_listed_kcal_per_mol": 0.0}
{"isomer": "CO[C@H]1C[C@@]2(NS(=O)(=O)c3nnn[nH]3)CC[C@@H]12", "delta_h_relative_to_the_lowest_isomer_listed_kcal_per_mol": 1.0}

## C9H11NO3 (±0.6 kcal/mol)

{"isomer": "COC(=O)[C@H]1CC[C@H](CC#N)C1=O", "delta_h_relative_to_the_lowest_isomer_listed_kcal_per_mol": 14.0}
{"isomer": "COC(=O)[C@H]1C[C@H](C#N)CCC1=O", "delta_h_relative_to_the_lowest_isomer_listed_kcal_per_mol": 12.0}
{"isomer": "O=C(O)[C@H](Cc1ccccc1)NO", "delta_h_relative_to_the_lowest_isomer_listed_kcal_per_mol": 36.1}
{"isomer": "O=C(O)[C@H](NCO)c1ccccc1", "delta_h_relative_to_the_lowest_isomer_listed_kcal_per_mol": 8.2}
{"isomer": "CC(=O)O[C@H]1CC[C@H](CC#N)C1=O", "delta_h_relative_to_the_lowest_isomer_listed_kcal_per_mol": 10.9}
{"isomer": "N#CC[C@H]1CC[C@H](CC(=O)O)C1=O", "delta_h_relative_to_the_lowest_isomer_listed_kcal_per_mol": 0.0}

## C7H11BO4 (±0.2 kcal/mol)

{"isomer": "CC(=O)O/C=C/[C@H]1C[C@@H]1B(O)O", "delta_h_relative_to_the_lowest_isomer_listed_kcal_per_mol": 0.0}
{"isomer": "CC(=O)O/C=C\\[C@H]1C[C@@H]1B(O)O", "delta_h_relative_to_the_lowest_isomer_listed_kcal_per_mol": 0.6}
{"isomer": "CC(=O)O/C=C\\[C@H]1C[C@H]1B(O)O", "delta_h_relative_to_the_lowest_isomer_listed_kcal_per_mol": 0.4}
{"isomer": "CC(=O)O/C=C/[C@H]1C[C@H]1B(O)O", "delta_h_relative_to_the_lowest_isomer_listed_kcal_per_mol": 0.8}

## C13H16N6O2 (±0.3 kcal/mol)

{"isomer": "CO[C@]12CCC[C@@]1(/N=N/c1ncc(O)cn1)[C@@H](C#N)NC2", "delta_h_relative_to_the_lowest_isomer_listed_kcal_per_mol": 0.0}
{"isomer": "CO[C@]12CCC[C@@]1(/N=N/c1ncc(O)cn1)[C@H](C#N)NC2", "delta_h_relative_to_the_lowest_isomer_listed_kcal_per_mol": 0.0}
{"isomer": "CO[C@]12CCC[C@]1(/N=N/c1ncc(O)cn1)[C@H](C#N)NC2", "delta_h_relative_to_the_lowest_isomer_listed_kcal_per_mol": 7.5}